## Vibrations (calculated, gas phase, harmonic)

### CO[C@@H]1CC[C@@](N)(Br)C[C@@H](CF)C1, C9H17BrFNO

Vibrational wavenumbers, cm⁻¹: 68, 79, 84, 91, 99, 155, 198, 208, 236, 265, 283, 312, 325, 342, 363, 395, 442, 462, 475, 525, 577, 633, 706, 791, 802, 823, 860, 897, 930, 948, 967, 981, 1014, 1034, 1074, 1101, 1111, 1132, 1144, 1153, 1178, 1188, 1215, 1236, 1244, 1252, 1275, 1315, 1320, 1331, 1366, 1375, 1384, 1393, 1406, 1413, 1416, 1429, 1478, 1480, 1487, 1494, 1500, 1509, 1520, 1522, 1670, 2977, 2996, 3040, 3045, 3049, 3051, 3053, 3055, 3057, 3089, 3093, 3100, 3108, 3122, 3135, 3523, 3614
Zero-point energy: 685 kJ/mol
Entropy at 298.15 K (vibrations below 60 cm^-1 counted as 60): 495.6 J/(mol K)
Rotational constants (GHz): 0.666, 0.413, 0.300

### CO[C@@H]1CC[C@](N)(Br)C[C@@H](CF)C1, C9H17BrFNO

Vibrational wavenumbers, cm⁻¹: 43, 54, 61, 101, 144, 178, 194, 210, 232, 258, 262, 302, 319, 336, 379, 394, 418, 453, 489, 498, 563, 597, 703, 780, 805, 820, 863, 890, 915, 954, 976, 1016, 1036, 1045, 1076, 1108, 1121, 1132, 1148, 1163, 1177, 1186, 1210, 1224, 1251, 1263, 1279, 1310, 1322, 1343, 1360, 1378, 1386, 1396, 1400, 1411, 1421, 1435, 1478, 1482, 1485, 1499, 1503, 1511, 1517, 1523, 1671, 2975, 3002, 3024, 3028, 3037, 3050, 3058, 3062, 3067, 3074, 3097, 3100, 3103, 3138, 3143, 3522, 3613
Zero-point energy: 685 kJ/mol
Entropy at 298.15 K (vibrations below 60 cm^-1 counted as 60): 497.9 J/(mol K)
Rotational constants (GHz): 0.727, 0.399, 0.332

### CO[C@@H]1CC[C@](N)(Br)C[C@H](CF)C1, C9H17BrFNO

Vibrational wavenumbers, cm⁻¹: 51, 69, 88, 97, 129, 150, 164, 196, 232, 254, 280, 293, 316, 348, 359, 376, 428, 436, 470, 514, 548, 582, 613, 780, 797, 845, 859, 891, 944, 961, 1005, 1025, 1036, 1056, 1096, 1106, 1124, 1140, 1149, 1156, 1174, 1186, 1223, 1228, 1254, 1266, 1269, 1302, 1322, 1339, 1351, 1363, 1387, 1403, 1405, 1413, 1420, 1430, 1481, 1490, 1490, 1494, 1504, 1511, 1517, 1519, 1671, 2958, 3000, 3025, 3029, 3040, 3048, 3053, 3060, 3062, 3075, 3095, 3102, 3107, 3114, 3139, 3524, 3617
Zero-point energy: 684 kJ/mol
Entropy at 298.15 K (vibrations below 60 cm^-1 counted as 60): 500.6 J/(mol K)
Rotational constants (GHz): 0.605, 0.409, 0.275

### CO[C@@H]1CC[C@@H](/N=C/[C@H]2C[C@H](C(=O)O)C[C@H](N)N2)C[C@H]1O, C14H25N3O4

Vibrational wavenumbers, cm⁻¹: 15, 30, 36, 44, 62, 66, 82, 94, 125, 143, 156, 179, 187, 221, 245, 250, 262, 288, 313, 322, 355, 364, 402, 406, 427, 439, 444, 462, 489, 501, 529, 535, 556, 568, 601, 615, 651, 731, 753, 784, 806, 820, 867, 884, 902, 918, 931, 935, 951, 979, 1003, 1012, 1018, 1043, 1055, 1056, 1088, 1101, 1112, 1123, 1126, 1144, 1147, 1152, 1164, 1175, 1183, 1187, 1188, 1209, 1230, 1244, 1248, 1257, 1266, 1289, 1300, 1302, 1314, 1325, 1333, 1340, 1348, 1351, 1360, 1371, 1374, 1382, 1389, 1393, 1413, 1420, 1424, 1444, 1448, 1482, 1484, 1491, 1496, 1499, 1503, 1508, 1518, 1520, 1667, 1724, 1809, 2949, 2968, 2972, 2986, 3002, 3007, 3018, 3035, 3035, 3037, 3048, 3049, 3066, 3069, 3085, 3093, 3103, 3105, 3135, 3140, 3487, 3498, 3572, 3771, 3807
Zero-point energy: 1055 kJ/mol
Entropy at 298.15 K (vibrations below 60 cm^-1 counted as 60): 638.3 J/(mol K)
Rotational constants (GHz): 0.744, 0.098, 0.094

### CO[C@@H]1CC[C@@H](/N=C\[C@H]2C[C@@H](C(=O)O)C[C@@H](N)N2)C[C@H]1O, C14H25N3O4

Vibrational wavenumbers, cm⁻¹: 8, 16, 25, 34, 68, 85, 88, 112, 135, 156, 161, 180, 187, 219, 241, 253, 284, 287, 300, 334, 366, 371, 380, 412, 431, 441, 453, 457, 493, 512, 522, 544, 566, 583, 598, 609, 634, 687, 773, 803, 822, 860, 866, 876, 890, 902, 919, 933, 935, 982, 987, 998, 1014, 1034, 1048, 1060, 1089, 1099, 1117, 1122, 1125, 1132, 1143, 1150, 1161, 1180, 1184, 1186, 1192, 1201, 1230, 1249, 1254, 1263, 1277, 1281, 1290, 1307, 1316, 1327, 1333, 1346, 1348, 1350, 1368, 1378, 1380, 1384, 1392, 1399, 1410, 1420, 1421, 1426, 1448, 1477, 1481, 1492, 1495, 1499, 1499, 1503, 1508, 1520, 1646, 1716, 1814, 2952, 2970, 2983, 2991, 3007, 3032, 3034, 3034, 3037, 3038, 3049, 3061, 3070, 3078, 3084, 3088, 3093, 3095, 3101, 3139, 3473, 3509, 3600, 3770, 3808
Zero-point energy: 1055 kJ/mol
Entropy at 298.15 K (vibrations below 60 cm^-1 counted as 60): 630.6 J/(mol K)
Rotational constants (GHz): 0.479, 0.133, 0.116

### CO[C@@H]1CC[C@H](NC(=O)c2cnccn2)C1, C11H15N3O2

Vibrational wavenumbers, cm⁻¹: 29, 40, 53, 64, 86, 124, 146, 173, 203, 250, 255, 314, 383, 387, 404, 431, 459, 476, 501, 624, 650, 682, 729, 744, 766, 793, 816, 833, 870, 879, 901, 924, 973, 981, 990, 998, 1013, 1037, 1039, 1071, 1092, 1112, 1142, 1176, 1188, 1190, 1192, 1202, 1216, 1242, 1252, 1271, 1307, 1312, 1314, 1323, 1348, 1364, 1395, 1397, 1434, 1476, 1480, 1483, 1501, 1503, 1505, 1518, 1567, 1580, 1626, 1733, 3001, 3020, 3054, 3060, 3064, 3068, 3110, 3111, 3126, 3128, 3141, 3179, 3196, 3215, 3567
Zero-point energy: 679 kJ/mol
Entropy at 298.15 K (vibrations below 60 cm^-1 counted as 60): 509.8 J/(mol K)
Rotational constants (GHz): 0.963, 0.321, 0.259